**Calculated conformers (isolated molecules, atoms numbered as in the SMILES, hydrogens last, ±0.4 kJ/mol)**

CC(C)(C)C/C=C/C(=O)CF

conformer,shape,ΔE (kJ/mol)
1,C1-C2-C5-C6 -180°; C2-C5-C6-C7 115°; C6-C7-C8-O9 0°; C7-C8-C10-F11 -1°,0.00
2,C1-C2-C5-C6 62°; C2-C5-C6-C7 -115°; C6-C7-C8-O9 168°; C7-C8-C10-F11 -39°,4.11
3,C1-C2-C5-C6 -180°; C2-C5-C6-C7 -116°; C6-C7-C8-O9 0°; C7-C8-C10-F11 -179°,6.87
4,C1-C2-C5-C6 -180°; C2-C5-C6-C7 -115°; C6-C7-C8-O9 -179°; C7-C8-C10-F11 180°,8.03
5,C1-C2-C5-C6 -62°; C2-C5-C6-C7 0°; C6-C7-C8-O9 0°; C7-C8-C10-F11 0°,12.87

CC(C)(C)C/C=C\C(=O)CF

conformer,shape,ΔE (kJ/mol)
1,C1-C2-C5-C6 -63°; C2-C5-C6-C7 109°; C6-C7-C8-O9 -13°; C7-C8-C10-F11 -3°,0.00
2,C1-C2-C5-C6 180°; C2-C5-C6-C7 180°; C6-C7-C8-O9 0°; C7-C8-C10-F11 1°,2.55
3,C1-C2-C5-C6 -63°; C2-C5-C6-C7 -134°; C6-C7-C8-O9 -17°; C7-C8-C10-F11 -2°,2.82
4,C1-C2-C5-C6 -59°; C2-C5-C6-C7 -107°; C6-C7-C8-O9 13°; C7-C8-C10-F11 -179°,5.63

CC(=O)[C@H]1[C@H](C=O)[C@@](O)(C(=O)n2cncn2)C[C@H](O)CC[C@@H]1NO

conformer,shape,ΔE (kJ/mol)
1,C1-C2-C4-C5 103°; C4-C5-C6-O7 -115°; C5-C8-O9-H31 58°; C5-C8-C10-O11 16°; C8-C10-N12-C13 167°; hydrogen bond O9-H···O7 1.96 Å,0.00
2,C1-C2-C4-C5 113°; C4-C5-C6-O7 145°; C5-C8-O9-H31 169°; C5-C8-C10-O11 37°; C8-C10-N12-C13 177°; hydrogen bond O9-H···N16 1.89 Å,0.28
3,C1-C2-C4-C5 -51°; C4-C5-C6-O7 130°; C5-C8-O9-H31 116°; C5-C8-C10-O11 -117°; C8-C10-N12-C13 -176°; hydrogen bond O9-H···O11 1.90 Å; hydrogen bond O19-H···O9 1.92 Å; hydrogen bond O24-H···O3 2.16 Å,3.96
4,C1-C2-C4-C5 -38°; C4-C5-C6-O7 10°; C5-C8-O9-H31 -162°; C5-C8-C10-O11 -121°; C8-C10-N12-C13 178°; hydrogen bond O9-H···O19 2.00 Å,8.96
5,C1-C2-C4-C5 -93°; C4-C5-C6-O7 -154°; C5-C8-O9-H31 164°; C5-C8-C10-O11 39°; C8-C10-N12-C13 177°; hydrogen bond O9-H···N16 1.89 Å,11.22

CC(=O)[C@H]1[C@@H](NO)CC[C@H](O)C[C@@](O)(C(=O)n2cncn2)[C@@H]1C=O

conformer,shape,ΔE (kJ/mol)
1,C1-C2-C4-C5 158°; C4-C5-N6-O7 -57°; C5-N6-O7-H31 -32°; C9-C10-O11-H37 -138°; C12-C13-O14-H40 102°; hydrogen bond O7-H···O3 2.00 Å; hydrogen bond O11-H···O14 2.00 Å; hydrogen bond O14-H···O16 1.90 Å,0.00
2,C1-C2-C4-C5 36°; C4-C5-N6-O7 -62°; C5-N6-O7-H31 107°; C9-C10-O11-H37 59°; C12-C13-O14-H40 61°; hydrogen bond O7-H···O24 1.91 Å; hydrogen bond O14-H···N21 1.96 Å,7.94
3,C1-C2-C4-C5 102°; C4-C5-N6-O7 -172°; C5-N6-O7-H31 122°; C9-C10-O11-H37 54°; C12-C13-O14-H40 97°; hydrogen bond O14-H···O16 1.94 Å,10.26
4,C1-C2-C4-C5 101°; C4-C5-N6-O7 -161°; C5-N6-O7-H31 -131°; C9-C10-O11-H37 61°; C12-C13-O14-H40 -167°; hydrogen bond N6-H···O3 2.25 Å; hydrogen bond O14-H···O24 1.88 Å,19.32
5,C1-C2-C4-C5 158°; C4-C5-N6-O7 -39°; C5-N6-O7-H31 -96°; C9-C10-O11-H37 -134°; C12-C13-O14-H40 92°; hydrogen bond O11-H···O14 1.96 Å; hydrogen bond O14-H···N21 1.76 Å,21.59

C=CO[C@H](/C=C/C1CCC1)[C@H]1CO1

conformer,shape,ΔE (kJ/mol)
1,C1-C2-O3-C4 8°; C2-O3-C4-C5 -83°; O3-C4-C5-C6 -3°; C5-C6-C7-C8 128°; O3-C4-C11-C12 95°,0.00
2,C1-C2-O3-C4 -6°; C2-O3-C4-C5 -160°; O3-C4-C5-C6 125°; C5-C6-C7-C8 128°; O3-C4-C11-C12 -170°,2.30
3,C1-C2-O3-C4 8°; C2-O3-C4-C5 -83°; O3-C4-C5-C6 -4°; C5-C6-C7-C8 -131°; O3-C4-C11-C12 95°,3.85
4,C1-C2-O3-C4 -2°; C2-O3-C4-C5 -155°; O3-C4-C5-C6 4°; C5-C6-C7-C8 -56°; O3-C4-C11-C12 97°,11.98

C=CO[C@H](/C=C\C1CCC1)[C@H]1CO1

conformer,shape,ΔE (kJ/mol)
1,C1-C2-O3-C4 2°; C2-O3-C4-C5 -75°; O3-C4-C5-C6 156°; C5-C6-C7-C8 122°; O3-C4-C11-C12 108°,0.00
2,C1-C2-O3-C4 2°; C2-O3-C4-C5 -77°; O3-C4-C5-C6 145°; C5-C6-C7-C8 -139°; O3-C4-C11-C12 -150°,1.50
3,C1-C2-O3-C4 -172°; C2-O3-C4-C5 -171°; O3-C4-C5-C6 143°; C5-C6-C7-C8 117°; O3-C4-C11-C12 -152°,6.49
4,C1-C2-O3-C4 -175°; C2-O3-C4-C5 -171°; O3-C4-C5-C6 141°; C5-C6-C7-C8 -135°; O3-C4-C11-C12 -153°,6.51
5,C1-C2-O3-C4 0°; C2-O3-C4-C5 -77°; O3-C4-C5-C6 132°; C5-C6-C7-C8 -130°; O3-C4-C11-C12 -15°,8.89